## Enthalpies of homolysis (calculated, gas phase, 298.15 K, some bonds left out, machine-learned potential, ±0.018 eV)

### NC1CS1

| bond | radicals formed | enthalpy of homolysis (eV) |
| --- | --- | --- |
| C-N | [NH2] + [CH]1CS1 | 3.948 |
| C-H | N[C]1CS1 + [H] | 4.300 |
| C-H | NC1[CH]S1 + [H] | 4.267 |

### NCC1CS1

| bond | radicals formed | enthalpy of homolysis (eV) |
| --- | --- | --- |
| C-C | [CH2]N + [CH]1CS1 | 3.729 |
| N-H | [NH]CC1CS1 + [H] | 4.376 |
| C-H | NC[C]1CS1 + [H] | 4.360 |
| C-H | NCC1[CH]S1 + [H] | 4.388 |

### Nc1ccc(C2CS2)cc1

| bond | radicals formed | enthalpy of homolysis (eV) |
| --- | --- | --- |
| C-N | [NH2] + [c]1ccc(C2CS2)cc1 | 4.527 |
| C-C | Nc1cc[c]cc1 + [CH]1CS1 | 4.568 |
| N-H | [NH]c1ccc(C2CS2)cc1 + [H] | 3.936 |
| C-H | Nc1[c]cc(C2CS2)cc1 + [H] | 4.909 |
| C-H | Nc1c[c]c(C2CS2)cc1 + [H] | 4.883 |
| C-H | Nc1ccc([C]2CS2)cc1 + [H] | 3.957 |
| C-H | Nc1ccc(C2[CH]S2)cc1 + [H] | 4.257 |

### O=C(O)C1CS1

| bond | radicals formed | enthalpy of homolysis (eV) |
| --- | --- | --- |
| C-O | O=[C]C1CS1 + [OH] | 4.724 |
| C-C | O=[C]O + [CH]1CS1 | 4.036 |
| O-H | [O]C(=O)C1CS1 + [H] | 4.776 |
| C-H | O=C(O)[C]1CS1 + [H] | 4.225 |
| C-H | O=C(O)C1[CH]S1 + [H] | 4.424 |